Computed bond dissociation enthalpy by substituent (gas phase, 298.15 K, ±0.6 kcal/mol):

| substituent | molecule | product | bond dissociation enthalpy (kcal/mol) |
| --- | --- | --- | --- |
| trifluoromethyl | CP(C)C(O)(O)CC(F)(F)F | CP(C)[C](O)CC(F)(F)F + [OH] | 91.9 |
| methoxy | COCC(O)(O)P(C)C | COC[C](O)P(C)C + [OH] | 92.9 |
| nitro | CP(C)C(O)(O)C[N+](=O)[O-] | CP(C)[C](O)C[N+](=O)[O-] + [OH] | 93.3 |
| hydroxymethyl | CP(C)C(O)(O)CCO | CP(C)[C](O)CCO + [OH] | 93.3 |
| H | CP(C)C(C)(O)O | C[C](O)P(C)C + [OH] | 93.7 |
| cyano | CP(C)C(O)(O)CC#N | CP(C)[C](O)CC#N + [OH] | 94.4 |
| 4-aminophenyl | CP(C)C(O)(O)Cc1ccc(N)cc1 | CP(C)[C](O)Cc1ccc(N)cc1 + [OH] | 94.4 |
| phenyl | CP(C)C(O)(O)Cc1ccccc1 | CP(C)[C](O)Cc1ccccc1 + [OH] | 94.5 |
| hydroxy | CP(C)C(O)(O)CO | CP(C)[C](O)CO + [OH] | 95.4 |